Conformers (computed, isolated molecules, atoms numbered as in the SMILES, hydrogens last, machine-learned potential, ±0.004 eV)

**C=C[C@@H](C(=O)O)c1ccccc1**

conformer: shape | ΔE (eV)
1: C1-C2-C3-C4 125°; C2-C3-C4-O5 33°; C3-C4-O6-H17 -177°; C2-C3-C7-C8 109° | 0.000
2: C1-C2-C3-C4 -135°; C2-C3-C4-O5 23°; C3-C4-O6-H17 -177°; C2-C3-C7-C8 108° | 0.016
3: C1-C2-C3-C4 -8°; C2-C3-C4-O5 59°; C3-C4-O6-H17 -179°; C2-C3-C7-C8 126° | 0.034
4: C1-C2-C3-C4 1°; C2-C3-C4-O5 -109°; C3-C4-O6-H17 179°; C2-C3-C7-C8 137° | 0.062

**NCCCCCCC(F)(F)F**

1: H12-N1-C2-C3 -63°; N1-C2-C3-C4 -179°; C2-C3-C4-C5 -180°; C3-C4-C5-C6 180°; C4-C5-C6-C7 180° | 0.000
2: H12-N1-C2-C3 -179°; N1-C2-C3-C4 178°; C2-C3-C4-C5 -177°; C3-C4-C5-C6 -65°; C4-C5-C6-C7 -176° | 0.022
3: H12-N1-C2-C3 73°; N1-C2-C3-C4 -63°; C2-C3-C4-C5 -177°; C3-C4-C5-C6 176°; C4-C5-C6-C7 65° | 0.026
4: H12-N1-C2-C3 63°; N1-C2-C3-C4 178°; C2-C3-C4-C5 174°; C3-C4-C5-C6 58°; C4-C5-C6-C7 59° | 0.035
5: H12-N1-C2-C3 62°; N1-C2-C3-C4 -64°; C2-C3-C4-C5 178°; C3-C4-C5-C6 65°; C4-C5-C6-C7 177° | 0.037

**O=C(CS)NCS**

1: O1-C2-C3-S4 -157°; C2-C3-S4-H10 69°; O1-C2-N5-C6 7°; C2-N5-C6-S7 75°; N5-C6-S7-H14 -70° | 0.000
2: O1-C2-C3-S4 170°; C2-C3-S4-H10 -71°; O1-C2-N5-C6 7°; C2-N5-C6-S7 74°; N5-C6-S7-H14 -70° | 0.007
3: O1-C2-C3-S4 81°; C2-C3-S4-H10 -56°; O1-C2-N5-C6 -10°; C2-N5-C6-S7 -76°; N5-C6-S7-H14 69° | 0.066
4: O1-C2-C3-S4 96°; C2-C3-S4-H10 -56°; O1-C2-N5-C6 -164°; C2-N5-C6-S7 97°; N5-C6-S7-H14 -69° | 0.189

**C[C@@](c1oc(Cl)c2ccccc12)(C(F)F)[C@@H]1CCCCS1**

1: C1-C2-C3-O4 2°; C1-C2-C13-F14 177°; C1-C2-C16-C17 63°; C2 on C16 equatorial | 0.000
2: C1-C2-C3-O4 169°; C1-C2-C13-F14 -53°; C1-C2-C16-C17 -162°; C2 on C16 equatorial | 0.027
3: C1-C2-C3-O4 -20°; C1-C2-C13-F14 -52°; C1-C2-C16-C17 -170°; C2 on C16 equatorial | 0.090
4: C1-C2-C3-O4 -178°; C1-C2-C13-F14 -73°; C1-C2-C16-C17 62°; C2 on C16 equatorial | 0.090
5: C1-C2-C3-O4 0°; C1-C2-C13-F14 -71°; C1-C2-C16-C17 56°; C2 on C16 equatorial | 0.123